Calculated torsional profiles (isolated molecules, the rest relaxed at each angle, atoms numbered as in the SMILES, hydrogens last, ±0.1 kcal/mol)

C#CCc1cc(-c2ccc(C)cc2)no1:

C2-C3-C4-C5 angle (degrees): torsional energy (kcal/mol)
0: 0.0
15: 0.1
30: 0.6
45: 1.1
60: 1.6
75: 1.6
90: 1.5
105: 1.4
120: 1.4
135: 1.7
150: 2.2
165: 2.7
180: 2.9
195: 2.7
210: 2.2
225: 1.7
240: 1.4
255: 1.4
270: 1.5
285: 1.6
300: 1.6
315: 1.1
330: 0.6
345: 0.1

C/N=C/CC1CCC1:

N2-C3-C4-C5 angle (degrees): torsional energy (kcal/mol)
0: 0.0
15: 0.1
30: 0.7
45: 1.3
60: 1.5
75: 1.2
90: 0.5
105: 0.1
120: 0.1
135: 0.4
150: 1.0
165: 1.6
180: 1.8
195: 1.6
210: 1.0
225: 0.4
240: 0.1
255: 0.1
270: 0.5
285: 1.2
300: 1.5
315: 1.3
330: 0.7
345: 0.1

O=[N+]([O-])C1=CCCC1:

O1-N2-C4-C5 angle (degrees): torsional energy (kcal/mol)
0: 0.0
15: 0.0
30: 0.6
45: 1.6
60: 2.9
75: 4.1
90: 4.8
105: 4.2
120: 2.9
135: 1.6
150: 0.6
165: 0.0
180: 0.0
195: 0.0
210: 0.6
225: 1.6
240: 2.9
255: 4.2
270: 4.8
285: 4.1
300: 2.9
315: 1.6
330: 0.6
345: 0.0

C/C=C/C(C)C:

C2-C3-C4-C5 angle (degrees): torsional energy (kcal/mol)
0: 0.3
15: 0.6
30: 1.3
45: 2.1
60: 2.2
75: 1.6
90: 0.8
105: 0.2
120: 0.0
135: 0.3
150: 1.0
165: 1.8
180: 2.2
195: 1.8
210: 1.0
225: 0.3
240: 0.0
255: 0.2
270: 0.8
285: 1.6
300: 2.2
315: 2.1
330: 1.3
345: 0.6